Conformers (computed, isolated molecules, atoms numbered as in the SMILES, hydrogens last, machine-learned potential, ±0.4 kJ/mol)

CC/C=C/Oc1ccccc1:

conformer	shape	ΔE (kJ/mol)
1	C1-C2-C3-C4 -115°; C3-C4-O5-C6 148°; C4-O5-C6-C7 -25°	0.00
2	C1-C2-C3-C4 -3°; C3-C4-O5-C6 -148°; C4-O5-C6-C7 -157°	1.39
3	C1-C2-C3-C4 118°; C3-C4-O5-C6 1°; C4-O5-C6-C7 -93°	3.20
4	C1-C2-C3-C4 0°; C3-C4-O5-C6 0°; C4-O5-C6-C7 -92°	5.46

CC/C=C\Oc1ccccc1:

conformer	shape	ΔE (kJ/mol)
1	C1-C2-C3-C4 121°; C3-C4-O5-C6 -145°; C4-O5-C6-C7 25°	0.00
2	C1-C2-C3-C4 114°; C3-C4-O5-C6 149°; C4-O5-C6-C7 -25°	0.12
3	C1-C2-C3-C4 -132°; C3-C4-O5-C6 149°; C4-O5-C6-C7 -26°	0.17

C[C@H]1CC(=O)N(S)C1:

conformer	shape	ΔE (kJ/mol)
1	C4-N6-S7-H15 78°	0.00
2	C4-N6-S7-H15 -6°	6.09

O=C(O)COP(=O)(O)O:

conformer	shape	ΔE (kJ/mol)
1	O1-C2-O3-H10 -2°; O1-C2-C4-O5 -9°; C2-C4-O5-P6 73°; C4-O5-P6-O7 26°; O5-P6-O8-H13 50°; hydrogen bond O8-H···O1 1.94 Å	0.00
2	O1-C2-O3-H10 1°; O1-C2-C4-O5 10°; C2-C4-O5-P6 -73°; C4-O5-P6-O7 -141°; O5-P6-O8-H13 -38°; hydrogen bond O8-H···O1 1.86 Å	11.53
3	O1-C2-O3-H10 -2°; O1-C2-C4-O5 -23°; C2-C4-O5-P6 91°; C4-O5-P6-O7 179°; O5-P6-O8-H13 108°; hydrogen bond O9-H···O1 1.87 Å	11.59
4	O1-C2-O3-H10 -173°; O1-C2-C4-O5 -138°; C2-C4-O5-P6 -90°; C4-O5-P6-O7 52°; O5-P6-O8-H13 153°; hydrogen bond O3-H···O7 1.75 Å	15.15

C=C(C)C[C@H](O)[C@H]1CO1:

conformer	shape	ΔE (kJ/mol)
1	C1-C2-C4-C5 -113°; C2-C4-C5-O6 -177°; C4-C5-O6-H18 -166°; C4-C5-C7-C8 87°; hydrogen bond O6-H···O9 2.21 Å	0.00
2	C1-C2-C4-C5 100°; C2-C4-C5-O6 -61°; C4-C5-O6-H18 40°; C4-C5-C7-C8 -143°	1.21
3	C1-C2-C4-C5 -102°; C2-C4-C5-O6 -68°; C4-C5-O6-H18 -165°; C4-C5-C7-C8 88°; hydrogen bond O6-H···O9 2.19 Å	1.23
4	C1-C2-C4-C5 105°; C2-C4-C5-O6 67°; C4-C5-O6-H18 -168°; C4-C5-C7-C8 91°; hydrogen bond O6-H···O9 2.20 Å	1.31
5	C1-C2-C4-C5 11°; C2-C4-C5-O6 -170°; C4-C5-O6-H18 -166°; C4-C5-C7-C8 87°; hydrogen bond O6-H···O9 2.19 Å	3.67

C=C(C)C[C@H](O)[C@@H]1CO1:

conformer	shape	ΔE (kJ/mol)
1	C1-C2-C4-C5 -111°; C2-C4-C5-O6 -171°; C4-C5-O6-H18 -77°; C4-C5-C7-C8 152°; hydrogen bond O6-H···O9 2.21 Å	0.00
2	C1-C2-C4-C5 -89°; C2-C4-C5-O6 60°; C4-C5-O6-H18 -60°; C4-C5-C7-C8 154°	0.43
3	C1-C2-C4-C5 127°; C2-C4-C5-O6 -52°; C4-C5-O6-H18 -65°; C4-C5-C7-C8 148°	1.51
4	C1-C2-C4-C5 10°; C2-C4-C5-O6 -166°; C4-C5-O6-H18 -79°; C4-C5-C7-C8 154°; hydrogen bond O6-H···O9 2.17 Å	3.56
5	C1-C2-C4-C5 3°; C2-C4-C5-O6 -66°; C4-C5-O6-H18 -72°; C4-C5-C7-C8 151°	4.46